Bond strengths (computed, gas phase, 298.15 K, some bonds left out, ±2 kJ/mol)

C=CC(=O)OCP(C)C:

| bond | radicals formed | bond dissociation enthalpy (kJ/mol) |
| --- | --- | --- |
| C-H | [CH]=CC(=O)OCP(C)C + [H] (hydrogen atom) | 470 |
| C-H | C=[C]C(=O)OCP(C)C + [H] (hydrogen atom) | 470 |
| C-C | [CH]=C (vinyl radical) + CP(C)CO[C]=O | 437 |
| C-H | [CH2]P(C)COC(=O)C=C + [H] (hydrogen atom) | 411 |
| C-H | C=CC(=O)O[CH]P(C)C + [H] (hydrogen atom) | 398 |
| C-O | C=C[C]=O + CP(C)C[O] | 386 |
| C-O | C=CC([O])=O + [CH2]P(C)C | 348 |
| C-P | C=CC(=O)OC[P]C + [CH3] (methyl radical) | 318 |
| C-P | [CH2]OC(=O)C=C + C[P]C | 297 |

NC(C=O)C(=O)OCCO:

| bond | radicals formed | bond dissociation enthalpy (kJ/mol) |
| --- | --- | --- |
| O-H | NC(C=O)C(=O)OCC[O] + [H] (hydrogen atom) | 452 |
| N-H | [NH]C(C=O)C(=O)OCCO + [H] (hydrogen atom) | 427 |
| C-O | NC([C]=O)C=O + [O]CCO | 425 |
| C-H | NC(C=O)C(=O)O[CH]CO + [H] (hydrogen atom) | 423 |
| C-O | [CH2]COC(=O)C(N)C=O + [OH] (hydroxyl radical) | 405 |
| C-H | NC(C=O)C(=O)OC[CH]O + [H] (hydrogen atom) | 397 |
| C-H | NC([C]=O)C(=O)OCCO + [H] (hydrogen atom) | 385 |
| C-C | [CH2]OC(=O)C(N)C=O + [CH2]O | 373 |
| C-N | [NH2] (amino radical) + O=C[CH]C(=O)OCCO | 334 |
| C-H | N[C](C=O)C(=O)OCCO + [H] (hydrogen atom) | 298 |
| C-C | N[CH]C=O + O=[C]OCCO | 287 |
| C-C | N[CH]C(=O)OCCO + [CH]=O (formyl radical) | 269 |

OCCC=COCC1CC1:

| bond | radicals formed | bond dissociation enthalpy (kJ/mol) |
| --- | --- | --- |
| C-H | OCC[C]=COCC1CC1 + [H] (hydrogen atom) | 459 |
| C-H | OCCC=COCC1[CH]C1 + [H] (hydrogen atom) | 457 |
| C-H | OCCC=[C]OCC1CC1 + [H] (hydrogen atom) | 456 |
| C-H | OCCC=COC[C]1CC1 + [H] (hydrogen atom) | 451 |
| O-H | [O]CCC=COCC1CC1 + [H] (hydrogen atom) | 444 |
| C-C | [CH2]CO + [CH]=COCC1CC1 | 430 |
| C-O | [CH]=CCCO + [O]CC1CC1 | 420 |
| C-C | [CH2]OC=CCCO + [CH]1CC1 | 410 |
| C-O | [OH] (hydroxyl radical) + [CH2]CC=COCC1CC1 | 401 |
| C-H | OCCC=CO[CH]C1CC1 + [H] (hydrogen atom) | 398 |
| C-H | O[CH]CC=COCC1CC1 + [H] (hydrogen atom) | 397 |
| C-H | OC[CH]C=COCC1CC1 + [H] (hydrogen atom) | 359 |
| C-C | [CH2]O + [CH2]C=COCC1CC1 | 304 |
| C-O | [O]C=CCCO + [CH2]C1CC1 | 250 |

CS(=O)(=O)C(C#N)CC1CCC1:

| bond | radicals formed | bond dissociation enthalpy (kJ/mol) |
| --- | --- | --- |
| C-C | CS(=O)(=O)[CH]CC1CCC1 + [C]#N | 486 |
| C-H | [CH2]S(=O)(=O)C(C#N)CC1CCC1 + [H] (hydrogen atom) | 439 |
| C-H | CS(=O)(=O)C(C#N)CC1C[CH]C1 + [H] (hydrogen atom) | 421 |
| C-H | CS(=O)(=O)C(C#N)CC1[CH]CC1 + [H] (hydrogen atom) | 421 |
| C-H | CS(=O)(=O)C(C#N)C[C]1CCC1 + [H] (hydrogen atom) | 414 |
| C-H | CS(=O)(=O)C(C#N)[CH]C1CCC1 + [H] (hydrogen atom) | 412 |
| C-H | CS(=O)(=O)[C](C#N)CC1CCC1 + [H] (hydrogen atom) | 386 |
| C-C | [CH2]C(C#N)S(C)(=O)=O + [CH]1CCC1 | 385 |
| C-C | CS(=O)(=O)[CH]C#N + [CH2]C1CCC1 | 362 |
| C-S | [CH3] (methyl radical) + N#CC(CC1CCC1)[S](=O)=O | 308 |
| C-S | C[S](=O)=O + N#C[CH]CC1CCC1 | 252 |